Relaxed molecules: computed positions (pm); atoms in the order of the SMILES, hydrogens last

**C#CCN=C=O**

{"atoms": ["C", "C", "C", "N", "C", "O", "H", "H", "H"],
 "positions": [[57.6, 216.1, 102.7], [51.4, 108.4, 49.5], [48.1, -22.5, -15.5], [-87.7, -70.3, -29.2], [-136.2, -171.3, -73.6], [-195.8, -263.6, -113.4], [62.0, 311.1, 149.7], [94.5, -14.7, -113.9], [106.4, -93.2, 43.5]]}

**CC(C)[C@H](C#N)CN(C)C**

C4 [C@H]: H18, C5, C7 anticlockwise seen from C2

{"atoms": ["C", "C", "C", "C", "C", "N", "C", "N", "C", "C", "H", "H", "H", "H", "H", "H", "H", "H", "H", "H", "H", "H", "H", "H", "H", "H"],
 "positions": [[-84.5, -212.6, 170.4], [-81.1, -90.3, 79.7], [-193.1, 6.8, 114.0], [57.4, -23.3, 85.1], [87.9, 23.1, 221.0], [110.0, 61.3, 327.9], [73.0, 95.8, -10.5], [35.0, 62.8, -146.7], [127.7, -31.8, -206.5], [29.6, 183.9, -226.7], [-5.5, -283.4, 144.8], [-180.0, -264.0, 161.4], [-71.3, -184.0, 274.9], [-93.9, -122.2, -23.8], [-179.1, 48.8, 213.7], [-198.5, 88.6, 42.2], [-289.0, -45.0, 112.7], [132.8, -98.7, 61.2], [176.9, 132.1, -5.1], [8.9, 177.0, 23.8], [231.1, 5.9, -206.6], [125.6, -126.6, -153.1], [97.9, -50.9, -309.4], [126.9, 235.1, -232.0], [-1.6, 159.1, -328.0], [-43.3, 252.8, -184.1]]}

**C=C[C@H](OC(=O)CC=O)[Si](C)(C)C**

C3 [C@H]: H17, O4, Si10 anticlockwise seen from C2

{"atoms": ["C", "C", "C", "O", "C", "O", "C", "C", "O", "Si", "C", "C", "C", "H", "H", "H", "H", "H", "H", "H", "H", "H", "H", "H", "H", "H", "H", "H", "H"],
 "positions": [[196.4, 226.5, 58.5], [105.8, 159.1, 129.3], [43.7, 29.1, 91.2], [111.1, -25.2, -25.3], [176.2, -141.1, -9.4], [183.0, -204.0, 92.9], [239.1, -184.3, -139.2], [140.8, -255.3, -229.1], [24.3, -271.7, -203.2], [-141.0, 44.2, 45.8], [-226.2, 133.7, 185.8], [-208.8, -127.7, 25.3], [-152.7, 141.6, -112.7], [234.2, 188.3, -35.2], [234.9, 321.0, 93.9], [69.6, 200.3, 222.9], [55.0, -42.2, 173.2], [278.4, -98.5, -194.1], [321.7, -252.1, -118.2], [183.4, -292.7, -323.7], [-188.8, 235.6, 196.7], [-333.6, 139.6, 167.6], [-211.7, 82.0, 280.8], [-152.0, -183.6, -49.2], [-313.1, -124.7, -6.9], [-204.3, -182.9, 119.3], [-256.8, 155.0, -142.4], [-101.0, 89.6, -193.3], [-107.6, 240.3, -101.4]]}

**CC(=O)O[C@H](CC#N)CS(C)(=O)=O**

C5 [C@H]: H17, C6, C9 anticlockwise seen from O4

{"atoms": ["C", "C", "O", "O", "C", "C", "C", "N", "C", "S", "C", "O", "O", "H", "H", "H", "H", "H", "H", "H", "H", "H", "H", "H"],
 "positions": [[-224.5, -251.0, 93.7], [-107.3, -174.5, 41.0], [-36.6, -207.3, -51.0], [-88.8, -60.0, 110.2], [22.1, 20.1, 67.2], [56.7, 112.0, 183.3], [-54.8, 200.0, 218.6], [-143.8, 269.3, 243.4], [-14.4, 95.7, -60.2], [128.6, 137.1, -157.7], [170.8, -14.8, -237.1], [87.4, 230.4, -258.0], [234.6, 170.9, -66.7], [-314.3, -189.9, 85.7], [-236.2, -342.5, 36.9], [-209.3, -273.4, 199.0], [106.9, -45.8, 49.1], [142.6, 172.6, 154.5], [83.7, 52.3, 270.3], [-79.9, 36.5, -123.9], [-63.2, 190.9, -38.7], [185.8, -92.6, -162.8], [262.9, 5.5, -291.1], [91.1, -41.8, -305.8]]}

**CS(=O)(=O)/C=C/OCc1ccc(C(F)(F)F)cc1**

C5=C6 E: S2 and O7 on opposite sides

{"atoms": ["C", "S", "O", "O", "C", "C", "O", "C", "C", "C", "C", "C", "C", "F", "F", "F", "C", "C", "H", "H", "H", "H", "H", "H", "H", "H", "H", "H", "H"],
 "positions": [[-273.4, 183.7, 124.7], [-290.5, 29.8, 209.8], [-416.1, -27.8, 171.2], [-261.0, 53.8, 348.0], [-162.1, -67.7, 144.2], [-194.7, -171.1, 65.6], [-111.9, -261.2, 10.9], [26.5, -248.7, 42.2], [92.0, -130.9, -25.4], [196.2, -63.9, 37.8], [260.0, 42.5, -24.6], [218.5, 82.4, -151.1], [282.9, 200.7, -217.1], [407.9, 220.0, -174.4], [215.1, 313.8, -192.0], [287.4, 187.1, -350.0], [114.0, 16.4, -215.0], [51.3, -90.3, -152.3], [-347.1, 250.7, 168.5], [-293.3, 168.2, 19.1], [-173.2, 222.4, 141.0], [-62.2, -40.4, 174.2], [-298.0, -190.6, 40.6], [39.2, -242.6, 150.5], [70.6, -341.8, 7.4], [227.6, -94.5, 136.8], [341.1, 94.0, 24.6], [82.8, 47.8, -313.5], [-29.9, -141.9, -201.5]]}

**C=CCCC[C@H](Br)c1ccncc1**

C6 [C@H]: H23, Br7, C8 anticlockwise seen from C5

{"atoms": ["C", "C", "C", "C", "C", "C", "Br", "C", "C", "C", "N", "C", "C", "H", "H", "H", "H", "H", "H", "H", "H", "H", "H", "H", "H", "H", "H"],
 "positions": [[315.5, 118.1, 190.1], [189.9, 153.3, 163.4], [69.7, 104.1, 237.7], [-29.2, 30.8, 146.9], [29.0, -98.8, 91.3], [-68.6, -168.7, -1.8], [7.0, -341.7, -56.5], [-103.4, -89.9, -124.3], [-235.8, -60.5, -154.4], [-264.3, 16.3, -266.9], [-171.3, 64.5, -349.3], [-44.1, 35.3, -319.7], [-5.4, -40.3, -210.1], [398.4, 157.0, 132.8], [338.4, 49.7, 270.8], [170.6, 221.9, 81.4], [18.3, 189.1, 283.2], [101.2, 38.4, 319.1], [-120.4, 8.7, 202.8], [-58.0, 96.7, 64.5], [53.7, -166.4, 173.4], [121.9, -78.6, 38.0], [-159.6, -195.9, 51.4], [-316.1, -96.6, -91.5], [-367.0, 40.1, -291.7], [30.3, 74.6, -387.7], [99.3, -61.3, -193.1]]}